# Conformers, calculated (isolated molecules, atoms numbered as in the SMILES, hydrogens last, machine-learned potential, ±0.004 eV)

## C#C[C@H]1CC[C@@H](CC=C)C1=O

conformer	shape	ΔE (eV)
1	C5-C6-C7-C8 58°; C6-C7-C8-C9 -120°	0.000
2	C5-C6-C7-C8 -66°; C6-C7-C8-C9 118°	0.001
3	C5-C6-C7-C8 -69°; C6-C7-C8-C9 116°	0.016
4	C5-C6-C7-C8 56°; C6-C7-C8-C9 -116°	0.028
5	C5-C6-C7-C8 54°; C6-C7-C8-C9 102°	0.037

## C#C[C@H]1CC[C@H](CN)C1=O

conformer	shape	ΔE (eV)
1	C5-C6-C7-N8 -66°; C6-C7-N8-H20 163°	0.000
2	C5-C6-C7-N8 169°; C6-C7-N8-H20 63°	0.027
3	C5-C6-C7-N8 174°; C6-C7-N8-H20 53°	0.049
4	C5-C6-C7-N8 -56°; C6-C7-N8-H20 93°	0.051
5	C5-C6-C7-N8 62°; C6-C7-N8-H20 -175°	0.069

## C#C[C@H]1CC[C@@H](CN)C1=O

conformer	shape	ΔE (eV)
1	C5-C6-C7-N8 -169°; C6-C7-N8-H20 180°	0.000
2	C5-C6-C7-N8 61°; C6-C7-N8-H20 74°	0.002
3	C5-C6-C7-N8 64°; C6-C7-N8-H20 -57°	0.009
4	C5-C6-C7-N8 58°; C6-C7-N8-H20 79°	0.015
5	C5-C6-C7-N8 -67°; C6-C7-N8-H20 -173°	0.031